# Conformers, calculated (isolated molecules, atoms numbered as in the SMILES, hydrogens last, machine-learned potential, ±0.4 kJ/mol)

## N[C@@]1(S(N)(=O)=O)CO[C@@H](N(Cc2cncnn2)B(O)O)C1

conformer: shape | relative energy (kJ/mol)
- 1: H22-N1-C2-S3 -66°; N1-C2-S3-N4 64°; C2-S3-N4-H24 114°; O8-C9-N10-C11 -95°; C9-N10-C11-C12 63°; hydrogen bond O19-H···N1 1.96 Å | 0.0
- 2: H22-N1-C2-S3 -57°; N1-C2-S3-N4 176°; C2-S3-N4-H24 -63°; O8-C9-N10-C11 129°; C9-N10-C11-C12 76°; hydrogen bond O19-H···O8 1.99 Å | 4.4

## N[C@@]1(S(N)(=O)=O)CO[C@H](N(Cc2cncnn2)B(O)O)C1

- 1: H22-N1-C2-S3 171°; N1-C2-S3-N4 -57°; C2-S3-N4-H24 54°; O8-C9-N10-C11 -52°; C9-N10-C11-C12 -108°; hydrogen bond O20-H···N17 1.94 Å | 0.0
- 2: H22-N1-C2-S3 101°; N1-C2-S3-N4 -52°; C2-S3-N4-H24 -133°; O8-C9-N10-C11 -51°; C9-N10-C11-C12 104°; hydrogen bond O19-H···N17 1.97 Å | 10.6
- 3: H22-N1-C2-S3 -70°; N1-C2-S3-N4 -58°; C2-S3-N4-H24 54°; O8-C9-N10-C11 -58°; C9-N10-C11-C12 83° | 28.3
- 4: H22-N1-C2-S3 -54°; N1-C2-S3-N4 -61°; C2-S3-N4-H24 -71°; O8-C9-N10-C11 108°; C9-N10-C11-C12 -62° | 34.2
- 5: H22-N1-C2-S3 97°; N1-C2-S3-N4 -50°; C2-S3-N4-H24 97°; O8-C9-N10-C11 116°; C9-N10-C11-C12 79° | 36.2